**Reaction energies (calculated, isolated molecules, 298.15 K, from a machine-learned potential, ±0.6 kcal/mol)**

reaction: type | heat of reaction (kcal/mol) | Gibbs energy of reaction (kcal/mol)
O=C1CCC1c1ccncc1 + hydroxylamine, NO = ON=C1CCC1c1ccncc1 + water, O: oxime formation | -8.0 | -6.6
O=C1CCC1c1ccncc1 + chlorine, ClCl = O=C1CC(Cl)C1c1ccncc1 + hydrogen chloride, Cl: chlorination of a saturated carbon | -29.4 | -28.8
O=C1CCC1c1ccncc1 + nitric acid, O[N+](=O)[O-] = O=C1CCC1c1ccnc([N+](=O)[O-])c1 + water, O: nitration of the aromatic ring with nitric acid | -29.2 | -27.7
O=C1CCC1c1ccncc1 + chlorine, ClCl = O=C1CCC1c1ccnc(Cl)c1 + hydrogen chloride, Cl: chlorination of the aromatic ring | -31.0 | -30.4
O=CC1CCC1=O + hydrogen cyanide, C#N = N#CC(O)C1CCC1=O: addition of hydrogen cyanide to the carbonyl group | -14.2 | -2.8
O=CC1CCC1=O + hydroxylamine, NO = O=C1CCC1C=NO + water, O: oxime formation | -12.5 | -10.9
O=CC1CCC1=O + water, O = O=CC1CCC1(O)O: hydration of the carbonyl group | -6.4 | 5.9
O=CC1CCC1=O + methane, C = formaldehyde, C=O + CC1CCC1=O: exchange of groups with methane | 9.6 | 8.5